# Enthalpies of homolysis (computed, isolated molecules, 298.15 K, ±0.6 kcal/mol)

## O=C1NC(=O)C(c2ccc(F)cc2)N1

bond	radicals formed	enthalpy of homolysis (kcal/mol)
C-C	O=C1[CH]NC(=O)N1 + Fc1cc[c]cc1	88.7
C-F	O=C1NC(=O)C(c2cc[c]cc2)N1 + [F]	126.6
N-H	O=C1[N]C(=O)C(c2ccc(F)cc2)N1 + [H]	119.8
C-H	O=C1N[C](c2ccc(F)cc2)C(=O)N1 + [H]	75.3
C-H	O=C1NC(=O)C(c2[c]cc(F)cc2)N1 + [H]	113.3
C-H	O=C1NC(=O)C(c2c[c]c(F)cc2)N1 + [H]	115.4
N-H	O=C1[N]C(c2ccc(F)cc2)C(=O)N1 + [H]	107.9

## CCCC(=O)c1cccc(Br)c1

bond	radicals formed	enthalpy of homolysis (kcal/mol)
C-C	[CH3] + [CH2]CC(=O)c1cccc(Br)c1	89.7
C-C	[CH2]C + [CH2]C(=O)c1cccc(Br)c1	83.8
C-C	[CH2]CC + O=[C]c1cccc(Br)c1	84.9
C-C	CCC[C]=O + Brc1c[c]ccc1	97.6
C-Br	CCCC(=O)c1c[c]ccc1 + [Br]	81.8
C-H	[CH2]CCC(=O)c1cccc(Br)c1 + [H]	101.5
C-H	C[CH]CC(=O)c1cccc(Br)c1 + [H]	98.8
C-H	CC[CH]C(=O)c1cccc(Br)c1 + [H]	92.0
C-H	CCCC(=O)c1[c]ccc(Br)c1 + [H]	112.5
C-H	CCCC(=O)c1c[c]cc(Br)c1 + [H]	112.8
C-H	CCCC(=O)c1cc[c]c(Br)c1 + [H]	114.2
C-H	CCCC(=O)c1[c]c(Br)ccc1 + [H]	113.0

## COCNC(=O)NCNC(C)=O

bond	radicals formed	enthalpy of homolysis (kcal/mol)
C-O	[CH3] + CC(=O)NCNC(=O)NC[O]	84.7
C-O	C[O] + [CH2]NC(=O)NCNC(C)=O	83.9
C-N	[CH2]OC + CC(=O)NCNC([NH])=O	93.2
C-N	COC[NH] + CC(=O)NCN[C]=O	97.4
C-N	COCN[C]=O + CC(=O)NC[NH]	98.3
C-N	COCNC([NH])=O + [CH2]NC(C)=O	90.9
C-N	[CH2]NC(=O)NCOC + CC([NH])=O	94.7
C-N	COCNC(=O)NC[NH] + C[C]=O	100.0
C-C	COCNC(=O)NCN[C]=O + [CH3]	89.0
C-H	[CH2]OCNC(=O)NCNC(C)=O + [H]	97.7
C-H	CO[CH]NC(=O)NCNC(C)=O + [H]	95.3
N-H	COC[N]C(=O)NCNC(C)=O + [H]	105.8
N-H	COCNC(=O)[N]CNC(C)=O + [H]	107.6
C-H	COCNC(=O)N[CH]NC(C)=O + [H]	94.8
N-H	COCNC(=O)NC[N]C(C)=O + [H]	108.7
C-H	[CH2]C(=O)NCNC(=O)NCOC + [H]	98.2

## C=Cc1ccc(Cc2ccccc2)s1

bond	radicals formed	enthalpy of homolysis (kcal/mol)
C-C	[CH]=C + [c]1ccc(Cc2ccccc2)s1	121.9
C-C	C=Cc1cc[c]s1 + [CH2]c1ccccc1	95.7
C-C	[CH2]c1ccc(C=C)s1 + [c]1ccccc1	85.4
C-H	[CH]=Cc1ccc(Cc2ccccc2)s1 + [H]	111.8
C-H	C=[C]c1ccc(Cc2ccccc2)s1 + [H]	101.7
C-H	C=Cc1[c]cc(Cc2ccccc2)s1 + [H]	115.4
C-H	C=Cc1c[c]c(Cc2ccccc2)s1 + [H]	115.4
C-H	C=Cc1ccc([CH]c2ccccc2)s1 + [H]	77.2
C-H	C=Cc1ccc(Cc2[c]cccc2)s1 + [H]	112.6
C-H	C=Cc1ccc(Cc2c[c]ccc2)s1 + [H]	112.6
C-H	C=Cc1ccc(Cc2cc[c]cc2)s1 + [H]	112.9